Enthalpies of isomers, computed (isolated molecules, 298.15 K)

C7H12N2OSi (±0.9 kJ/mol)

isomer,relative enthalpy (kJ/mol)
C[Si](C)(C)[C@H]1NC(=O)[C@H]1C#N,0
C[Si](C)(C)[C@H]1NC(=O)[C@@H]1C#N,1

C6H11Br (±0.7 kJ/mol)

isomer,relative enthalpy (kJ/mol)
CC(C)(C)/C=C/Br,0
CC(C)(C)/C=C\Br,10

C9H10F3NS (±1 kJ/mol)

isomer,relative enthalpy (kJ/mol)
CN(/C=C\c1cccs1)CC(F)(F)F,16
CN(/C=C/c1cccs1)CC(F)(F)F,0

C9H13N3O6S (±1.2 kJ/mol)

isomer,relative enthalpy (kJ/mol)
O=C(O)NC(=O)[C@]1([N+](=O)[O-])CO[C@H]2NCC[C@@H](S)[C@H]21,0
O=C(O)NC(=O)[C@]1([N+](=O)[O-])CO[C@H]2NCC[C@H](S)[C@H]21,14
O=C(O)NC(=O)[C@]1([N+](=O)[O-])CO[C@H]2NCC[C@@H](S)[C@@H]21,9
O=C(O)NC(=O)[C@]1([N+](=O)[O-])CO[C@H]2NCC[C@H](S)[C@@H]21,19

C8H19BN2O2 (±2 kJ/mol)

isomer,relative enthalpy (kJ/mol)
CN(CN)[C@H]1CCCC[C@H]1B(O)O,0
C[C@](CNN)(CB(O)O)C1CCC1,186
CC(C)(CB(O)O)[C@H]1CNC[C@@H]1N,7
CN(C)[C@H]1CCNCC[C@@H]1B(O)O,58

C15H20N4O4S (±1.4 kJ/mol)

isomer,relative enthalpy (kJ/mol)
CNC[C@](C)(CS(=O)(=O)c1cnno1)c1cc(C)ccc1/C=N\O,0
CNC[C@](C)(CS(=O)(=O)c1cnno1)c1cc(C)ccc1/C=N/O,6